**Reaction enthalpies from bond strengths, computed (isolated molecules, 298.15 K, bond dissociation enthalpies in kJ/mol, machine-learned potential, ±2 kJ/mol)**

C=C(C)C(Br)CC + OO -> CO + C=C(C)C(Br)CO: ΔH -195 kJ/mol
  broken: C-C in C=C(C)C(Br)CC 368, O-O in OO 210
  formed: C-O in CO 384, C-O in C=C(C)C(Br)CO 389

C=C(C)CCC(Br)NC(C)=O + C -> CC + C=CCCC(Br)NC(C)=O: ΔH 25 kJ/mol
  broken: C-C in C=C(C)CCC(Br)NC(C)=O 416, C-H in C 438
  formed: C-C in CC 377, C-H in C=CCCC(Br)NC(C)=O 452

C=CCCC(Br)c1ccc(N)cc1 + CCl -> CBr + C=CCCC(Cl)c1ccc(N)cc1: ΔH 0 kJ/mol
  broken: Br-C in C=CCCC(Br)c1ccc(N)cc1 253, C-Cl in CCl 350
  formed: Br-C in CBr 294, C-Cl in C=CCCC(Cl)c1ccc(N)cc1 309